Isomers of C10H8F3NO, computed (isolated molecules, 298.15 K, from a machine-learned potential, ±1 kJ/mol)

isomer: enthalpy above the lowest of these (kJ/mol)
O=CC/N=C/c1ccc(C(F)(F)F)cc1: 0.0
O=CC/N=C\c1ccc(C(F)(F)F)cc1: 24.2